**Computed interaction energies (isolated molecules, molecules kept rigid in the shapes that they have in contact, zero with the same shapes far apart, ±0.4 kJ/mol)**

CC(O)(O)[SiH3] and methyl formate (COC=O), H···O

distance (Å): interaction energy (kJ/mol)
1.56: -10
1.76: -26
1.96: -29
2.16: -28
2.36: -24
2.66: -18
2.96: -14
3.46: -8
3.96: -5
4.96: -2
5.96: -1
7.96: 0

O[C@@H]([SiH3])/C=C/Br and hydrogen cyanide (C#N), H···N

1.69: -12
1.89: -23
2.09: -25
2.29: -24
2.49: -21
2.79: -17
3.09: -13
3.59: -9
4.09: -6
5.09: -3
6.09: -2
8.09: -1

C/C(O)=C/S and c1cnc[nH]1, H···N

1.46: -11
1.66: -35
1.86: -40
2.06: -37
2.26: -32
2.56: -24
2.86: -17
3.36: -9
3.86: -5
4.86: -2
5.86: -1
7.86: 0

CC(C)N=O and acetonitrile (CC#N), N···C

2.71: -10
2.91: -18
3.11: -20
3.31: -19
3.51: -17
3.81: -14
4.11: -11
4.61: -7
5.11: -5
6.11: -3
7.11: -2
9.11: -1

C[C@@H](O)C(N)=O and methane (C), H···C

2.18: -2
2.38: -6
2.58: -7
2.78: -6
2.98: -6
3.28: -4
3.58: -3
4.08: -2
4.58: -1
5.58: 0
6.58: 0
8.58: 0

BCC(C)=O and pyrrole (c1cc[nH]c1), B···C

1.83: -32
2.03: -82
2.23: -93
2.43: -87
2.63: -75
2.93: -55
3.23: -39
3.73: -22
4.23: -13
5.23: -5
6.23: -2
8.23: -1